# Computed conformers (isolated molecules, atoms numbered as in the SMILES, hydrogens last, from a machine-learned potential, ±0.1 kcal/mol)

## O=C(Nc1cccc2c1NCC2)[C@H]1C[C@@H]2CCCC[C@H]21

conformer: shape | ΔE (kcal/mol)
1: O1-C2-N3-C4 -6°; C2-N3-C4-C5 -135°; O1-C2-C13-C14 4°; C14 on C15 equatorial; C13 on C20 equatorial; hydrogen bond N10-H···O1 1.97 Å | 0.00
2: O1-C2-N3-C4 0°; C2-N3-C4-C5 -139°; O1-C2-C13-C14 -173°; C14 on C15 equatorial; C13 on C20 equatorial; hydrogen bond N10-H···O1 1.94 Å | 1.09
3: O1-C2-N3-C4 3°; C2-N3-C4-C5 138°; O1-C2-C13-C14 -160°; C14 on C15 equatorial; C13 on C20 equatorial; hydrogen bond N10-H···O1 1.94 Å | 1.53
4: O1-C2-N3-C4 -4°; C2-N3-C4-C5 -18°; O1-C2-C13-C14 -158°; C14 on C15 equatorial; C13 on C20 equatorial | 4.52
5: O1-C2-N3-C4 -5°; C2-N3-C4-C5 -16°; O1-C2-C13-C14 -133°; C14 on C15 equatorial; C13 on C20 equatorial | 4.74

## O=C(Nc1cccc2c1NCC2)[C@H]1C[C@@H]2CCCC[C@@H]21

1: O1-C2-N3-C4 3°; C2-N3-C4-C5 137°; O1-C2-C13-C14 -51°; hydrogen bond N10-H···O1 1.95 Å | 0.00
2: O1-C2-N3-C4 -5°; C2-N3-C4-C5 -138°; O1-C2-C13-C14 -31°; hydrogen bond N10-H···O1 1.94 Å | 1.33
3: O1-C2-N3-C4 -4°; C2-N3-C4-C5 -138°; O1-C2-C13-C14 -43°; hydrogen bond N10-H···O1 1.95 Å | 2.78
4: O1-C2-N3-C4 1°; C2-N3-C4-C5 25°; O1-C2-C13-C14 -24° | 3.07
5: O1-C2-N3-C4 -3°; C2-N3-C4-C5 -15°; O1-C2-C13-C14 55° | 4.07

## C1CCC[C@]23NCCC[C@H]2SCNCC[C@@H]3CC1

1: differs in other angles | 0.00
2: differs in other angles | 0.14
3: differs in other angles | 2.57
4: differs in other angles | 3.98
5: differs in other angles | 5.74